Reaction energies, calculated (isolated molecules, 298.15 K, ±0.8 kcal/mol):

{"reaction": "CSC=NOC(=O)CCC(C)=O + ClCl -> CSC=NOC(=O)C(Cl)CC(C)=O + Cl", "heat_of_reaction_kcal_per_mol": -24.3, "delta_g_kcal_per_mol": -23.9}
{"reaction": "CSC=NOC(=O)CCC(C)=O + C#N -> CSC=NOC(=O)CCC(C)(O)C#N", "heat_of_reaction_kcal_per_mol": -9.5, "delta_g_kcal_per_mol": 2.0}
{"reaction": "CSC=NOC(=O)CCC(C)=O + ClCl -> CSC=NOC(=O)CC(Cl)C(C)=O + Cl", "heat_of_reaction_kcal_per_mol": -27.2, "delta_g_kcal_per_mol": -26.6}
{"reaction": "CSC=NOC(=O)CCC(C)=O + CO -> COC(C)(O)CCC(=O)ON=CSC", "heat_of_reaction_kcal_per_mol": -9.5, "delta_g_kcal_per_mol": 4.8}
{"reaction": "CC(=O)OCC=Cc1cccc(N(C)C)c1 + ClCl -> CC(=O)OCC=Cc1cccc(N(C)CCl)c1 + Cl", "heat_of_reaction_kcal_per_mol": -32.7, "delta_g_kcal_per_mol": -31.9}
{"reaction": "CC(=O)OCC=Cc1cccc(N(C)C)c1 + ClCl -> CC(=O)OCC=Cc1cccc(N(C)C)c1Cl + Cl", "heat_of_reaction_kcal_per_mol": -26.0, "delta_g_kcal_per_mol": -24.7}
{"reaction": "CC(=O)OCC=Cc1cccc(N(C)C)c1 + Br -> CC(=O)OCC(Br)Cc1cccc(N(C)C)c1", "heat_of_reaction_kcal_per_mol": -16.5, "delta_g_kcal_per_mol": -4.4}
{"reaction": "CC(=O)OCC=Cc1cccc(N(C)C)c1 + Br -> CC(=O)OCCC(Br)c1cccc(N(C)C)c1", "heat_of_reaction_kcal_per_mol": -16.0, "delta_g_kcal_per_mol": -4.4}
{"reaction": "CS(=O)(=O)C=COP(=O)(O)O + BrBr -> CS(=O)(=O)C(Br)C(Br)OP(=O)(O)O", "heat_of_reaction_kcal_per_mol": -23.1, "delta_g_kcal_per_mol": -11.3}
{"reaction": "CS(=O)(=O)C=COP(=O)(O)O + Cl -> CS(=O)(=O)CC(Cl)OP(=O)(O)O", "heat_of_reaction_kcal_per_mol": -16.8, "delta_g_kcal_per_mol": -6.0}
{"reaction": "CS(=O)(=O)C=COP(=O)(O)O + Br -> CS(=O)(=O)C(Br)COP(=O)(O)O", "heat_of_reaction_kcal_per_mol": -15.9, "delta_g_kcal_per_mol": -4.8}
{"reaction": "CS(=O)(=O)C=COP(=O)(O)O + Cl -> CS(=O)(=O)C(Cl)COP(=O)(O)O", "heat_of_reaction_kcal_per_mol": -13.9, "delta_g_kcal_per_mol": -3.0}
{"reaction": "CN(CS(C)(=O)=O)C(=O)CS + O -> CNCS(C)(=O)=O + O=C(O)CS", "heat_of_reaction_kcal_per_mol": 7.5, "delta_g_kcal_per_mol": 4.9}
{"reaction": "CN(CS(C)(=O)=O)C(=O)CS + C -> CCS + CN(C=O)CS(C)(=O)=O", "heat_of_reaction_kcal_per_mol": 5.6, "delta_g_kcal_per_mol": 3.2}
{"reaction": "CN(CS(C)(=O)=O)C(=O)CS + ClCl -> CN(C(=O)CS)C(Cl)S(C)(=O)=O + Cl", "heat_of_reaction_kcal_per_mol": -24.5, "delta_g_kcal_per_mol": -23.8}